Conformers (computed, isolated molecules, atoms numbered as in the SMILES, hydrogens last, from a machine-learned potential, ±0.004 eV)

O=S(=O)(Nc1ccccc1)C1CCCCCC1

{"conformer": "1", "shape": "O1-S2-N4-C5 -165°; S2-N4-C5-C6 127°; O1-S2-C11-C12 -77°", "relative_energy_ev": 0.000}
{"conformer": "2", "shape": "O1-S2-N4-C5 167°; S2-N4-C5-C6 47°; O1-S2-C11-C12 79°", "relative_energy_ev": 0.011}
{"conformer": "3", "shape": "O1-S2-N4-C5 -175°; S2-N4-C5-C6 123°; O1-S2-C11-C12 50°", "relative_energy_ev": 0.043}
{"conformer": "4", "shape": "O1-S2-N4-C5 53°; S2-N4-C5-C6 -55°; O1-S2-C11-C12 -170°", "relative_energy_ev": 0.045}
{"conformer": "5", "shape": "O1-S2-N4-C5 176°; S2-N4-C5-C6 136°; O1-S2-C11-C12 171°", "relative_energy_ev": 0.068}

O=S(=O)(Nc1ccccc1)[C@H]1CCCCC[C@H]1CO

{"conformer": "1", "shape": "O1-S2-N4-C5 -64°; S2-N4-C5-C6 51°; O1-S2-C11-C12 177°; C16-C17-C18-O19 70°; C17-C18-O19-H40 87°; hydrogen bond O19-H···O3 2.08 Å", "relative_energy_ev": 0.000}
{"conformer": "2", "shape": "O1-S2-N4-C5 -177°; S2-N4-C5-C6 128°; O1-S2-C11-C12 -74°; C16-C17-C18-O19 -155°; C17-C18-O19-H40 -100°; hydrogen bond N4-H···O19 2.01 Å; hydrogen bond O19-H···O1 2.01 Å", "relative_energy_ev": 0.117}
{"conformer": "3", "shape": "O1-S2-N4-C5 -62°; S2-N4-C5-C6 -134°; O1-S2-C11-C12 173°; C16-C17-C18-O19 -59°; C17-C18-O19-H40 -72°", "relative_energy_ev": 0.167}
{"conformer": "4", "shape": "O1-S2-N4-C5 47°; S2-N4-C5-C6 117°; O1-S2-C11-C12 38°; C16-C17-C18-O19 56°; C17-C18-O19-H40 100°; hydrogen bond N4-H···O19 2.08 Å; hydrogen bond O19-H···O3 1.99 Å", "relative_energy_ev": 0.167}
{"conformer": "5", "shape": "O1-S2-N4-C5 173°; S2-N4-C5-C6 -46°; O1-S2-C11-C12 162°; C16-C17-C18-O19 178°; C17-C18-O19-H40 -88°; hydrogen bond O19-H···O1 2.07 Å", "relative_energy_ev": 0.198}

O=S(=O)(Nc1ccccc1)[C@H]1CCCCC[C@@H]1CO

{"conformer": "1", "shape": "O1-S2-N4-C5 -42°; S2-N4-C5-C6 38°; O1-S2-C11-C12 -86°; C16-C17-C18-O19 176°; C17-C18-O19-H40 -67°", "relative_energy_ev": 0.000}
{"conformer": "2", "shape": "O1-S2-N4-C5 -41°; S2-N4-C5-C6 -141°; O1-S2-C11-C12 -79°; C16-C17-C18-O19 168°; C17-C18-O19-H40 -62°", "relative_energy_ev": 0.014}
{"conformer": "3", "shape": "O1-S2-N4-C5 -171°; S2-N4-C5-C6 141°; O1-S2-C11-C12 -86°; C16-C17-C18-O19 62°; C17-C18-O19-H40 -71°", "relative_energy_ev": 0.048}
{"conformer": "4", "shape": "O1-S2-N4-C5 173°; S2-N4-C5-C6 142°; O1-S2-C11-C12 169°; C16-C17-C18-O19 -64°; C17-C18-O19-H40 70°", "relative_energy_ev": 0.073}
{"conformer": "5", "shape": "O1-S2-N4-C5 -46°; S2-N4-C5-C6 -138°; O1-S2-C11-C12 -88°; C16-C17-C18-O19 -70°; C17-C18-O19-H40 70°", "relative_energy_ev": 0.086}

O=S(=O)(Nc1ccccc1)[C@H]1CCCCCS1

{"conformer": "1", "shape": "O1-S2-N4-C5 -167°; S2-N4-C5-C6 -59°; O1-S2-C11-C12 -75°", "relative_energy_ev": 0.000}
{"conformer": "2", "shape": "O1-S2-N4-C5 -49°; S2-N4-C5-C6 -134°; O1-S2-C11-C12 39°", "relative_energy_ev": 0.059}
{"conformer": "3", "shape": "O1-S2-N4-C5 -50°; S2-N4-C5-C6 -119°; O1-S2-C11-C12 32°", "relative_energy_ev": 0.109}
{"conformer": "4", "shape": "O1-S2-N4-C5 -173°; S2-N4-C5-C6 -58°; O1-S2-C11-C12 -69°", "relative_energy_ev": 0.143}
{"conformer": "5", "shape": "O1-S2-N4-C5 178°; S2-N4-C5-C6 -120°; O1-S2-C11-C12 166°", "relative_energy_ev": 0.156}

O=S(=O)(Nc1ccccc1)[C@H]1CCCO1

{"conformer": "1", "shape": "O1-S2-N4-C5 -172°; S2-N4-C5-C6 116°; O1-S2-C11-C12 -62°", "relative_energy_ev": 0.000}
{"conformer": "2", "shape": "O1-S2-N4-C5 -174°; S2-N4-C5-C6 -68°; O1-S2-C11-C12 -58°", "relative_energy_ev": 0.004}
{"conformer": "3", "shape": "O1-S2-N4-C5 -9°; S2-N4-C5-C6 124°; O1-S2-C11-C12 -67°", "relative_energy_ev": 0.107}
{"conformer": "4", "shape": "O1-S2-N4-C5 -141°; S2-N4-C5-C6 128°; O1-S2-C11-C12 68°", "relative_energy_ev": 0.109}

O=S(=O)(Nc1ccccc1)[C@H]1CCN[C@H]1Oc1cccnn1

{"conformer": "1", "shape": "O1-S2-N4-C5 -171°; S2-N4-C5-C6 -55°; O1-S2-C11-C12 -72°; N14-C15-O16-C17 -148°; C15-O16-C17-C18 175°; hydrogen bond N4-H···N22 2.05 Å", "relative_energy_ev": 0.000}
{"conformer": "2", "shape": "O1-S2-N4-C5 -174°; S2-N4-C5-C6 59°; O1-S2-C11-C12 80°; N14-C15-O16-C17 -77°; C15-O16-C17-C18 -178°", "relative_energy_ev": 0.029}
{"conformer": "3", "shape": "O1-S2-N4-C5 169°; S2-N4-C5-C6 46°; O1-S2-C11-C12 -37°; N14-C15-O16-C17 -76°; C15-O16-C17-C18 -171°", "relative_energy_ev": 0.050}
{"conformer": "4", "shape": "O1-S2-N4-C5 -45°; S2-N4-C5-C6 56°; O1-S2-C11-C12 56°; N14-C15-O16-C17 -71°; C15-O16-C17-C18 179°", "relative_energy_ev": 0.071}
{"conformer": "5", "shape": "O1-S2-N4-C5 -178°; S2-N4-C5-C6 -139°; O1-S2-C11-C12 -160°; N14-C15-O16-C17 -134°; C15-O16-C17-C18 48°; hydrogen bond N4-H···N22 1.98 Å", "relative_energy_ev": 0.122}